Computed reaction thermochemistry (gas phase, 298.15 K, machine-learned potential, ±0.6 kcal/mol):

reaction	type	heat of reaction (kcal/mol)	Gibbs energy of reaction (kcal/mol)
CC(=O)c1ccsn1 + methane, C -> ethane, CC + O=Cc1ccsn1	exchange of groups with methane	10.5	10.0
CC(=O)c1ccsn1 + hydrogen, [H][H] -> CC(O)c1ccsn1	hydrogenation of the C=O bond	-13.4	-4.3
CC(=O)c1ccsn1 + nitric acid, O[N+](=O)[O-] -> CC(=O)c1nscc1[N+](=O)[O-] + water, O	nitration of the aromatic ring with nitric acid	-19.3	-17.9
CC(=O)c1ccsn1 + nitric acid, O[N+](=O)[O-] -> CC(=O)c1cc([N+](=O)[O-])sn1 + water, O	nitration of the aromatic ring with nitric acid	-22.0	-20.7
CC(=O)c1ccsn1 + hydroxylamine, NO -> CC(=NO)c1ccsn1 + water, O	oxime formation	-9.2	-7.0
CC(=O)c1ccsn1 + chlorine, ClCl -> O=C(CCl)c1ccsn1 + hydrogen chloride, Cl	chlorination of a saturated carbon	-23.9	-23.3
CC(=O)c1ccsn1 + chlorine, ClCl -> CC(=O)c1cc(Cl)sn1 + hydrogen chloride, Cl	chlorination of the aromatic ring	-24.7	-24.3
CC(=O)c1cncnn1 + methane, C -> ethane, CC + O=Cc1cncnn1	exchange of groups with methane	10.8	10.2
CC(=O)c1cncnn1 + methylamine, CN -> CN=C(C)c1cncnn1 + water, O	imine formation with methylamine	-3.0	-2.0
CC(=O)c1cncnn1 + chlorine, ClCl -> O=C(CCl)c1cncnn1 + hydrogen chloride, Cl	chlorination of a saturated carbon	-23.3	-22.6
CC(=O)c1cncnn1 + chlorine, ClCl -> CC(=O)c1nncnc1Cl + hydrogen chloride, Cl	chlorination of the aromatic ring	-25.4	-24.9
CC(=O)c1cncnn1 + methanol, CO -> COC(C)(O)c1cncnn1	addition of methanol to the carbonyl group	-9.4	4.0
CC(=O)c1cncnn1 + hydrogen cyanide, C#N -> CC(O)(C#N)c1cncnn1	addition of hydrogen cyanide to the carbonyl group	-8.5	3.3
CC(=O)c1cncnn1 + hydroxylamine, NO -> CC(=NO)c1cncnn1 + water, O	oxime formation	-12.3	-10.8
CC(=O)c1cncnn1 + chlorine, ClCl -> CC(=O)c1cnc(Cl)nn1 + hydrogen chloride, Cl	chlorination of the aromatic ring	-28.2	-27.7
CC(=O)c1cnn[nH]1 + chlorine, ClCl -> O=C(CCl)c1cnn[nH]1 + hydrogen chloride, Cl	chlorination of a saturated carbon	-23.0	-22.4
CC(=O)c1cnn[nH]1 + hydrogen cyanide, C#N -> CC(O)(C#N)c1cnn[nH]1	addition of hydrogen cyanide to the carbonyl group	-4.4	7.1
CC(=O)c1cnn[nH]1 + methanol, CO -> COC(C)(O)c1cnn[nH]1	addition of methanol to the carbonyl group	-6.8	6.5
CC(=O)c1cnn[nH]1 + water, O -> CC(O)(O)c1cnn[nH]1	hydration of the carbonyl group	-2.4	9.5
CC(=O)c1cnn[nH]1 + methylamine, CN -> CN=C(C)c1cnn[nH]1 + water, O	imine formation with methylamine	-2.4	-1.5
CC(=O)c1cnn[nH]1 + nitric acid, O[N+](=O)[O-] -> CC(=O)c1[nH]nnc1[N+](=O)[O-] + water, O	nitration of the aromatic ring with nitric acid	-20.5	-18.6
CC(=O)c1cnn[nH]1 + chlorine, ClCl -> CC(=O)c1[nH]nnc1Cl + hydrogen chloride, Cl	chlorination of the aromatic ring	-26.0	-25.1
CC(=O)c1cnn[nH]1 + hydrogen, [H][H] -> CC(O)c1cnn[nH]1	hydrogenation of the C=O bond	-11.7	-2.6
CC(=O)c1cnncn1 + chlorine, ClCl -> CC(=O)c1cnnc(Cl)n1 + hydrogen chloride, Cl	chlorination of the aromatic ring	-28.1	-27.5
CC(=O)c1cnncn1 + hydrogen cyanide, C#N -> CC(O)(C#N)c1cnncn1	addition of hydrogen cyanide to the carbonyl group	-9.3	2.4
CC(=O)c1cnncn1 + nitric acid, O[N+](=O)[O-] -> CC(=O)c1cnnc([N+](=O)[O-])n1 + water, O	nitration of the aromatic ring with nitric acid	-20.7	-19.4
CC(=O)c1cnncn1 + methanol, CO -> COC(C)(O)c1cnncn1	addition of methanol to the carbonyl group	-10.2	3.2
CC(=O)c1cnncn1 + chlorine, ClCl -> CC(=O)c1ncnnc1Cl + hydrogen chloride, Cl	chlorination of the aromatic ring	-23.8	-23.3
CC(=O)c1cnncn1 + nitric acid, O[N+](=O)[O-] -> CC(=O)c1ncnnc1[N+](=O)[O-] + water, O	nitration of the aromatic ring with nitric acid	-18.5	-17.2
CC(=O)c1cnncn1 + methylamine, CN -> CN=C(C)c1cnncn1 + water, O	imine formation with methylamine	-3.7	-2.8
CC(=O)c1cnncn1 + chlorine, ClCl -> O=C(CCl)c1cnncn1 + hydrogen chloride, Cl	chlorination of a saturated carbon	-22.9	-22.2